Electron affinities of radicals (computed, isolated molecules, 298.15 K, ±0.02 eV)

radical: anion | electron affinity (eV)
CCOc1nc2c(c(OCO)c1Br)=N[N]N=2: CCOc1nc2n[n-]nc2c(OCO)c1Br | 4.062
CCOC1=C(N)[N]C=N1: CCOc1nc[n-]c1N | 1.566
CCOc1nc[nH]c1[NH]: CCOc1nc[nH]c1[NH-] | 0.964
CCOC1=N[N]C=N1: CCOc1nc[n-]n1 | 2.956